Relaxed molecules: calculated positions (Å); atoms in the order of the SMILES, hydrogens last

## NCCC(=O)SCC(N)=O

20
NCCC(=O)SCC(N)=O
N -2.78 0.33 -0.72
C -2.64 0.29 0.74
C -1.49 -0.61 1.13
C -0.15 -0.08 0.68
O 0.00 0.99 0.13
S 1.19 -1.18 1.06
C 2.59 -0.19 0.49
C 2.89 -0.42 -0.98
N 2.12 0.31 -1.83
O 3.75 -1.19 -1.34
H -3.67 0.73 -0.98
H -2.06 0.92 -1.11
H -2.49 1.28 1.18
H -3.56 -0.12 1.16
H -1.62 -1.60 0.70
H -1.45 -0.74 2.22
H 2.36 0.86 0.70
H 3.45 -0.52 1.06
H 1.34 0.83 -1.48
H 2.20 0.12 -2.81

## C=C/C=C(\CC#N)C(=O)Cc1ccccc1

29
C=C/C=C(\CC#N)C(=O)Cc1ccccc1
C 1.04 -1.09 -3.26
C -0.13 -0.68 -2.75
C -0.21 0.10 -1.53
C -1.34 0.50 -0.94
C -2.72 0.17 -1.48
C -2.98 0.83 -2.76
N -3.17 1.34 -3.78
C -1.32 1.28 0.33
O -2.36 1.54 0.91
C 0.00 1.72 0.92
C 0.72 0.59 1.62
C 0.05 -0.18 2.57
C 0.70 -1.22 3.22
C 2.03 -1.50 2.93
C 2.71 -0.74 1.98
C 2.05 0.30 1.33
H 1.97 -0.84 -2.77
H 1.09 -1.66 -4.17
H -1.05 -0.93 -3.27
H 0.74 0.34 -1.08
H -3.46 0.50 -0.75
H -2.83 -0.90 -1.61
H -0.24 2.51 1.63
H 0.65 2.15 0.15
H -0.98 0.04 2.81
H 0.17 -1.81 3.96
H 2.54 -2.32 3.43
H 3.74 -0.95 1.75
H 2.58 0.90 0.60